Bond lengths and angles of C=C(/C=C/C1CC1)c1ccc(C#N)cc1 (computed, gas phase, atoms numbered as in the SMILES, hydrogens last)

bond	length (Å)
C1=C2	1.344
C2-C3	1.463
C3=C4	1.341
C4-C5	1.468
C5-C6	1.511
C6-C7	1.496
C2-C8	1.484
C8:C9	1.396
C9:C10	1.388
C10:C11	1.395
C11-C12	1.434
C12#N13	1.158
C11:C14	1.397
C14:C15	1.386
C7-C5	1.511
C15:C8	1.399
C1-H16	1.080
C1-H17	1.081
C3-H18	1.085
C4-H19	1.086
C5-H20	1.081
C6-H21	1.079
C6-H22	1.080
C7-H23	1.080
C7-H24	1.079
C9-H25	1.081
C10-H26	1.080
C14-H27	1.080
C15-H28	1.081

angle	value (degrees)
C1-C2-C3	120.6
C1-C2-C8	119.8
C3-C2-C8	119.6
C2-C3-C4	125.6
C3-C4-C5	124.2
C4-C5-C6	118.6
C4-C5-C7	118.8
C6-C5-C7	59.3
C5-C6-C7	60.3
C6-C7-C5	60.3
C2-C8-C9	120.3
C2-C8-C15	120.8
C9-C8-C15	118.9
C8-C9-C10	120.9